Isomers of C9H14F3NO2S (calculated, gas phase, 298.15 K, machine-learned potential, ±0.3 kcal/mol):

isomer	relative enthalpy (kcal/mol)
C[C@@H](OC(F)(F)F)O[C@@]12CCS[C@@H]1CCN2	0.0
C[C@@H](OC(F)(F)F)O[C@]12CCS[C@H]1CCN2	1.7
C[C@@H](OC(F)(F)F)O[C@@]12CCS[C@H]1CCN2	12.3
C[C@@H](OC(F)(F)F)O[C@]12CCS[C@@H]1CCN2	12.7